Geometry and vibrations, calculated (gas phase, Å, at the energy minimum):

OB(O)[C@@H]1CCC=C[C@@H]1c1ccco1, C10H13BO3

27
C10H13BO3
H -1.4577 2.4147 -0.9135
H 3.2841 1.6927 -0.1254
H -0.3198 -2.5020 1.5168
H 0.4828 -4.6302 -0.0187
H -1.8420 0.0048 -0.8534
C -0.5176 2.5695 1.0138
O 2.3875 1.8785 -0.4139
C -1.0823 1.3877 1.7464
C -0.9304 -0.1025 -0.2513
C -1.2801 0.1935 1.1837
H -1.7337 -0.6016 1.7631
C 0.1919 -3.6519 -0.3564
C -0.4902 -1.5173 -0.4162
H 0.3692 -3.6886 -2.5809
H 0.1421 0.7955 -1.8754
H -1.1273 3.4493 1.2292
C -0.2253 -2.5372 0.4458
C 0.1492 -3.2234 -1.6384
C -0.4531 2.3247 -0.4906
O 2.1688 -0.3416 0.2448
C 0.0917 0.9214 -0.7877
H 0.4814 2.7943 1.3992
H 0.1729 3.0787 -0.9639
B 1.5911 0.7762 -0.2755
H 1.5625 -1.0840 0.3284
H -1.3525 1.5255 2.7865
O -0.2632 -1.9269 -1.6965

Vibrational wavenumbers, cm⁻¹: 38, 67, 78, 99, 130, 183, 232, 295, 303, 345, 369, 439, 441, 480, 577, 600, 610, 614, 646, 670, 694, 742, 753, 786, 821, 834, 877, 880, 898, 919, 955, 962, 988, 999, 1032, 1034, 1048, 1066, 1091, 1101, 1114, 1169, 1178, 1181, 1224, 1243, 1249, 1260, 1299, 1314, 1334, 1364, 1380, 1410, 1416, 1424, 1436, 1485, 1500, 1550, 1626, 1701, 2982, 3014, 3024, 3028, 3065, 3106, 3152, 3174, 3258, 3269, 3294, 3775, 3849
Zero-point energy: 583.4 kJ/mol
Entropy at 298.15 K (vibrations below 60 cm^-1 counted as 60): 458.9 J/(mol K)
Rotational constants (GHz): 1.197, 0.540, 0.458

NCCc1cccc([N+](=O)[O-])c1, C8H10N2O2

22
C8H10N2O2
H 1.9763 -0.4068 -1.3161
H 1.9941 -0.3873 1.7575
C 1.4562 0.3998 1.2295
H 3.2658 1.3655 0.6152
C 2.3673 0.9675 0.1444
H 1.2213 1.1888 1.9453
H -1.2176 -3.0906 -0.3481
O -4.1167 0.6024 -1.0938
C -2.1695 -1.1813 -0.5065
H 1.8566 1.8046 -0.3466
C -2.0107 0.1730 -0.2571
H -0.7996 1.7638 0.4866
H -3.0835 -1.5426 -0.9495
N 2.7719 -0.0909 -0.7760
C 0.0369 -1.5214 0.4070
O -2.9348 2.2820 -0.4074
C -0.8639 0.6998 0.3132
H 0.8476 -2.1897 0.6644
H 3.4495 0.2602 -1.4387
C -1.1250 -2.0299 -0.1666
N -3.1043 1.0889 -0.6123
C 0.1821 -0.1559 0.6557

Vibrational wavenumbers, cm⁻¹: 32, 44, 91, 141, 172, 211, 251, 290, 368, 401, 428, 438, 499, 539, 590, 681, 703, 750, 802, 822, 855, 880, 898, 932, 951, 954, 1006, 1018, 1058, 1103, 1118, 1122, 1169, 1182, 1216, 1241, 1320, 1341, 1349, 1370, 1387, 1424, 1476, 1489, 1516, 1521, 1591, 1631, 1660, 1669, 2984, 3051, 3085, 3107, 3187, 3206, 3214, 3239, 3503, 3589
Zero-point energy: 465.7 kJ/mol
Entropy at 298.15 K (vibrations below 60 cm^-1 counted as 60): 433.0 J/(mol K)
Rotational constants (GHz): 1.752, 0.560, 0.470

CC(C)(C)[C@@]1(C#N)c2nc(O)cnc2CC[C@H]1Oc1nnno1, C14H16N6O3

39
C14H16N6O3
C 0.3496 2.8965 -2.0579
H 2.6976 -2.3287 0.6037
C -0.1040 1.3643 -0.4429
N 1.3347 1.6833 2.6339
H -1.3670 3.8851 -2.9332
C 1.3656 -1.0349 -1.4361
H 2.9181 1.0933 -0.5615
C 1.7974 -1.7961 0.9080
H 0.4207 -1.5591 -1.5434
C -1.4591 1.6646 -0.5348
C -1.0184 3.1674 -2.2038
N 0.7977 2.0122 -1.2000
H -2.6287 -0.2417 2.0801
H 1.9274 -1.5043 1.9516
N -2.0201 -2.8541 1.7479
C -1.7805 -2.4713 0.5250
O -2.2111 -3.3022 -0.4011
H 3.2645 0.4303 1.0399
C 1.6261 -0.5731 0.0005
H 2.1657 -1.7175 -1.7237
H -3.0836 0.3345 -0.2410
C 0.9598 1.0971 1.7097
C 0.4446 0.3347 0.5555
H -1.5358 1.1178 2.2782
O -1.1675 -1.3982 0.1068
H -0.3634 -1.0814 1.9852
H 3.7259 -0.4706 -0.4021
H 0.9674 -2.4975 0.8399
N -2.8064 -4.3636 0.3779
C -0.7234 -0.4865 1.1505
N -1.9009 2.5610 -1.4387
N -2.6654 -4.0521 1.5754
C -2.5070 1.0517 0.3463
H 1.3814 -0.1969 -2.1290
H -3.1997 1.8365 0.6448
O 1.2252 3.5689 -2.8248
H 2.1072 3.2724 -2.5741
C 2.9624 0.1808 0.0237
C -1.8969 0.3774 1.5637

Vibrational wavenumbers, cm⁻¹: 30, 36, 57, 70, 85, 98, 133, 139, 157, 174, 203, 207, 226, 241, 284, 304, 308, 315, 340, 352, 355, 370, 387, 417, 432, 435, 458, 467, 487, 510, 517, 524, 567, 624, 637, 673, 675, 689, 703, 755, 772, 782, 803, 825, 878, 924, 930, 946, 950, 955, 970, 978, 1001, 1009, 1020, 1039, 1046, 1068, 1081, 1109, 1140, 1144, 1171, 1181, 1218, 1228, 1244, 1252, 1264, 1269, 1294, 1351, 1358, 1387, 1390, 1398, 1403, 1406, 1428, 1434, 1450, 1453, 1485, 1490, 1497, 1498, 1503, 1505, 1514, 1520, 1534, 1613, 1622, 1633, 2280, 3035, 3047, 3052, 3053, 3067, 3107, 3110, 3117, 3120, 3124, 3126, 3131, 3160, 3166, 3197, 3791
Zero-point energy: 798.4 kJ/mol
Entropy at 298.15 K (vibrations below 60 cm^-1 counted as 60): 605.6 J/(mol K)
Rotational constants (GHz): 0.443, 0.199, 0.177

O=C(NC1CCCCC1)[C@@H]1CC[C@@H]2CNC[C@H]2C1, C15H26N2O

44
C15H26N2O
H -0.1697 -5.7400 -0.2843
H 0.6158 1.5710 -2.0375
H -1.0394 1.2060 1.8918
H -1.5726 5.8613 2.1647
H 1.3085 -5.1651 1.6152
H -1.1618 0.7905 -0.4150
C -0.2327 1.6828 1.3291
C 0.7064 -0.1897 -0.0547
H 0.5857 -5.3959 -2.6165
N 0.1558 -1.2969 -0.6138
N -1.9330 5.0178 1.7484
C -1.3075 3.8246 2.3560
H -0.8389 5.6585 0.0191
H 1.4092 2.3686 -0.6971
H -1.1670 3.1100 -2.1025
H -2.1918 2.9493 0.0163
H 1.8986 -2.3558 -0.8072
C 0.8834 -5.5128 -0.4765
H -0.8101 -1.2661 -0.8880
C 1.4235 -4.6516 0.6601
H -2.5516 5.3186 -0.2597
C 0.4352 2.0597 -1.0790
C -0.4877 3.2787 -1.2653
C 1.0034 -4.7881 -1.8132
H 1.1272 -2.6678 1.4900
H 1.4118 -6.4661 -0.5172
H 2.0617 -4.6391 -2.0458
H 0.4371 -2.9018 -2.7189
H -0.7680 -3.5808 -1.6273
C -1.6694 4.9994 0.2959
C 0.8432 -2.5758 -0.6333
H 0.1172 4.1513 -1.5217
H 0.4832 3.7128 1.1836
C -0.1552 1.0580 -0.0785
C -0.4765 3.1873 1.2492
C 0.7170 -3.3013 0.7036
H 2.4956 -4.4907 0.5144
C 0.3084 -3.4307 -1.7732
H -0.7230 4.0909 3.2363
O 1.8392 -0.1843 0.4025
H -0.3469 -3.4497 0.9172
H 0.7015 1.4697 1.8483
C -1.2800 3.5578 0.0085
H -2.0857 3.1254 2.6760

Vibrational wavenumbers, cm⁻¹: 14, 32, 36, 56, 61, 88, 141, 150, 161, 191, 210, 232, 284, 316, 340, 342, 360, 412, 431, 447, 453, 471, 499, 512, 587, 601, 614, 729, 756, 769, 800, 803, 825, 857, 861, 879, 908, 912, 920, 939, 942, 976, 978, 988, 995, 1023, 1052, 1072, 1077, 1089, 1093, 1096, 1118, 1126, 1129, 1135, 1142, 1165, 1170, 1179, 1201, 1214, 1222, 1230, 1268, 1280, 1291, 1292, 1296, 1300, 1312, 1323, 1333, 1341, 1344, 1350, 1363, 1367, 1373, 1376, 1386, 1388, 1391, 1397, 1405, 1412, 1422, 1447, 1486, 1491, 1494, 1494, 1496, 1498, 1511, 1511, 1522, 1530, 1542, 1732, 2991, 2995, 3000, 3007, 3013, 3016, 3017, 3018, 3026, 3028, 3032, 3033, 3049, 3058, 3068, 3073, 3076, 3078, 3080, 3082, 3085, 3094, 3096, 3099, 3579, 3639
Zero-point energy: 1055.7 kJ/mol
Entropy at 298.15 K (vibrations below 60 cm^-1 counted as 60): 560.6 J/(mol K)
Rotational constants (GHz): 1.296, 0.149, 0.142

O=C(NC1CCCCC1)[C@@H]1CC[C@H]2CNC[C@H]2C1, C15H26N2O

44
C15H26N2O
C -0.2549 -0.5439 0.5166
H 5.3930 2.2282 1.0762
H 0.9435 0.9516 -0.4415
H 4.0804 3.4524 -0.2483
C 2.2375 -0.4610 0.5277
H 2.1253 2.6422 2.8234
C -3.2788 -3.3981 -1.4173
H -3.6240 0.4847 -0.8931
H 3.4839 1.0258 -0.3934
H -3.6529 -3.6448 -0.4193
H -0.9154 0.2528 -1.2403
C 4.4587 2.5391 1.5443
C -2.0177 -2.5515 -1.2822
H 2.2683 -1.1416 -0.3256
H 1.7815 4.1806 1.0896
H -1.5942 -2.3598 -2.2740
C 3.4635 0.4426 0.5335
C 0.8968 1.3156 1.6884
H 4.7026 2.9825 2.5123
C -2.3293 -1.2108 -0.6231
H -2.6782 -1.4008 0.3942
H 3.6641 0.8250 2.6408
C -4.3602 -2.6495 -2.1891
C 2.3202 3.2803 0.7920
C -3.4035 -0.4587 -1.3952
H -5.2680 -3.2507 -2.2521
H -3.0444 -4.3429 -1.9086
C 3.4685 1.3926 1.7282
H -5.0932 -1.4742 -0.5458
C -4.6652 -1.3044 -1.5378
C 0.9553 0.3695 0.4859
N -1.1406 -0.3865 -0.4992
H 2.2131 -1.0778 1.4287
O -0.4273 -1.3561 1.4128
H 4.3760 -0.1565 0.5435
H -4.0184 -2.4816 -3.2152
H 1.9218 2.9676 -0.1768
H -1.2593 -3.0672 -0.6928
H -3.0186 -0.2156 -2.3927
N 3.7708 3.5387 0.7069
H 0.7679 0.6977 2.5792
C 2.1507 2.1686 1.8384
H 0.0141 1.9570 1.6169
H -5.4133 -0.7612 -2.1162

Vibrational wavenumbers, cm⁻¹: 13, 30, 41, 58, 80, 111, 157, 166, 192, 202, 232, 241, 289, 321, 338, 341, 362, 408, 419, 445, 462, 475, 491, 585, 597, 609, 711, 746, 764, 775, 791, 800, 821, 836, 860, 879, 902, 909, 915, 934, 940, 955, 962, 984, 993, 1011, 1046, 1052, 1066, 1071, 1075, 1094, 1097, 1103, 1128, 1129, 1137, 1155, 1177, 1186, 1210, 1226, 1228, 1236, 1256, 1267, 1280, 1291, 1297, 1308, 1317, 1324, 1333, 1343, 1348, 1351, 1361, 1368, 1374, 1378, 1387, 1388, 1391, 1403, 1407, 1412, 1422, 1453, 1487, 1490, 1492, 1494, 1494, 1498, 1504, 1511, 1514, 1529, 1543, 1732, 3000, 3010, 3011, 3012, 3018, 3022, 3026, 3027, 3028, 3028, 3033, 3035, 3051, 3057, 3067, 3071, 3075, 3078, 3079, 3080, 3084, 3085, 3086, 3093, 3572, 3642
Zero-point energy: 1056.8 kJ/mol
Entropy at 298.15 K (vibrations below 60 cm^-1 counted as 60): 550.7 J/(mol K)
Rotational constants (GHz): 1.273, 0.155, 0.148

CCc1cccc2ccc(C3CC3)cc12, C15H16

31
C15H16
H 1.1144 -2.1815 1.5992
C -0.6909 -0.2250 -1.7330
C -0.1402 1.0207 -2.1241
H 0.1084 -0.0191 1.5843
C 0.5643 1.4698 0.1488
C 1.2185 2.3526 1.1434
C 1.0892 3.8524 1.0408
C 0.0349 0.2629 0.5425
C -1.8574 -2.2698 -2.2665
H 0.9815 4.4087 1.9590
H 0.3918 -3.2486 2.8072
C -0.6031 -0.6157 -0.3710
H -2.3463 -2.9191 -2.9790
C -1.1604 -1.8675 0.0323
C -1.3244 -1.0750 -2.6703
H 3.1977 3.3091 1.4820
H 0.5243 4.2371 0.2047
H 1.2359 1.9504 2.1469
C -1.7725 -2.6578 -0.9126
H -1.2824 -1.5388 2.1468
C -1.0494 -2.3490 1.4539
H 2.7332 3.1435 -0.2706
H 0.5426 -3.7766 1.1287
C 2.4062 3.1988 0.7570
H -0.2116 1.3155 -3.1633
H 0.8778 2.7887 -1.5465
C 0.4684 1.8431 -1.2159
H -1.3808 -0.7634 -3.7050
C 0.3330 -2.9210 1.7697
H -2.2003 -3.6045 -0.6069
H -1.8024 -3.1207 1.6173

Vibrational wavenumbers, cm⁻¹: 53, 78, 89, 132, 153, 183, 206, 224, 267, 307, 364, 393, 433, 441, 513, 521, 545, 549, 589, 685, 690, 716, 763, 790, 794, 803, 830, 844, 853, 874, 885, 918, 934, 949, 976, 978, 986, 1035, 1050, 1057, 1074, 1088, 1100, 1109, 1132, 1170, 1185, 1206, 1210, 1234, 1241, 1269, 1286, 1292, 1354, 1363, 1403, 1411, 1415, 1419, 1476, 1480, 1495, 1504, 1504, 1517, 1522, 1550, 1628, 1646, 1676, 3038, 3044, 3083, 3116, 3120, 3145, 3148, 3167, 3168, 3168, 3177, 3184, 3187, 3199, 3231, 3244
Zero-point energy: 698.8 kJ/mol
Entropy at 298.15 K (vibrations below 60 cm^-1 counted as 60): 467.8 J/(mol K)
Rotational constants (GHz): 1.058, 0.409, 0.310